Vibrations, computed (isolated molecules, harmonic):

CCc1c2c(nn1Cc1c[nH]nn1)CCC[C@H]2Cl, C12H16ClN5:

Frequencies (harmonic, cm-1): 17, 24, 35, 62, 86, 90, 134, 166, 194, 205, 226, 238, 272, 297, 346, 362, 388, 446, 462, 493, 541, 597, 609, 653, 661, 678, 692, 725, 738, 766, 773, 786, 828, 856, 876, 899, 946, 975, 984, 986, 991, 1037, 1059, 1065, 1086, 1100, 1105, 1126, 1136, 1167, 1193, 1207, 1252, 1260, 1268, 1281, 1298, 1308, 1324, 1343, 1354, 1368, 1372, 1382, 1391, 1397, 1416, 1442, 1477, 1478, 1489, 1498, 1500, 1502, 1505, 1515, 1532, 1537, 1598, 1618, 3023, 3026, 3042, 3046, 3048, 3088, 3090, 3093, 3100, 3101, 3105, 3119, 3132, 3147, 3294, 3668
Zero-point energy: 176.1 kcal/mol
Entropy at 298.15 K (vibrations below 60 cm^-1 counted as 60): 542.7 J/(mol K)
Rotational constants (GHz): 0.698, 0.233, 0.197

CCc1c[nH]c(C(=O)NCCF)n1, C8H12FN3O:

Frequencies (harmonic, cm-1): 26, 37, 53, 90, 101, 115, 155, 200, 221, 264, 322, 344, 393, 419, 504, 532, 552, 609, 660, 669, 718, 772, 789, 798, 804, 908, 914, 969, 1007, 1029, 1074, 1094, 1096, 1101, 1114, 1145, 1218, 1259, 1272, 1282, 1318, 1339, 1363, 1394, 1409, 1413, 1428, 1467, 1489, 1502, 1505, 1512, 1516, 1533, 1587, 1614, 1730, 3042, 3045, 3066, 3074, 3087, 3119, 3125, 3130, 3137, 3278, 3619, 3657
Zero-point energy: 128.8 kcal/mol
Entropy at 298.15 K (vibrations below 60 cm^-1 counted as 60): 481.8 J/(mol K)
Rotational constants (GHz): 1.353, 0.398, 0.328

CCc1c[nH]c(C)c1, C7H11N:

Frequencies (harmonic, cm-1): 51, 100, 131, 196, 237, 287, 371, 407, 451, 578, 639, 665, 715, 746, 789, 809, 957, 976, 1007, 1018, 1066, 1071, 1097, 1129, 1178, 1257, 1302, 1314, 1371, 1411, 1421, 1438, 1460, 1492, 1492, 1503, 1512, 1517, 1569, 1644, 3032, 3032, 3036, 3072, 3089, 3114, 3117, 3135, 3234, 3259, 3690
Zero-point energy: 104.6 kcal/mol
Entropy at 298.15 K (vibrations below 60 cm^-1 counted as 60): 378.9 J/(mol K)
Rotational constants (GHz): 4.859, 1.252, 1.066

CCc1c[nH]c(OC(F)(F)F)n1, C6H7F3N2O:

Frequencies (harmonic, cm-1): 19, 64, 65, 111, 146, 211, 265, 307, 365, 386, 423, 440, 476, 547, 624, 638, 675, 708, 719, 743, 793, 815, 928, 970, 1015, 1051, 1081, 1100, 1111, 1239, 1252, 1262, 1279, 1291, 1321, 1370, 1387, 1413, 1487, 1504, 1515, 1543, 1608, 1626, 3043, 3044, 3086, 3121, 3132, 3285, 3685
Zero-point energy: 86.2 kcal/mol
Entropy at 298.15 K (vibrations below 60 cm^-1 counted as 60): 438.6 J/(mol K)
Rotational constants (GHz): 1.873, 0.548, 0.470

CCc1cc(Br)c(P(C)C)c(N(C)C)c1CS[C@H]1CCN1, C16H26BrN2PS:

Frequencies (harmonic, cm-1): 25, 29, 37, 48, 58, 81, 87, 95, 100, 104, 128, 137, 147, 160, 167, 180, 184, 186, 193, 206, 226, 240, 247, 264, 273, 294, 301, 312, 363, 373, 389, 407, 437, 470, 516, 562, 578, 598, 619, 672, 688, 719, 728, 750, 765, 778, 795, 818, 825, 844, 885, 892, 915, 920, 922, 930, 948, 968, 978, 985, 1003, 1050, 1060, 1084, 1092, 1094, 1099, 1119, 1135, 1155, 1170, 1180, 1199, 1212, 1241, 1249, 1252, 1258, 1267, 1269, 1302, 1312, 1314, 1327, 1333, 1344, 1360, 1375, 1413, 1418, 1442, 1448, 1461, 1472, 1474, 1475, 1482, 1483, 1485, 1491, 1492, 1498, 1504, 1514, 1515, 1531, 1537, 1577, 1609, 2973, 2988, 3016, 3029, 3036, 3038, 3039, 3041, 3046, 3058, 3060, 3094, 3104, 3104, 3110, 3116, 3116, 3118, 3120, 3128, 3132, 3144, 3152, 3159, 3184, 3529
Zero-point energy: 247.8 kcal/mol
Entropy at 298.15 K (vibrations below 60 cm^-1 counted as 60): 714.3 J/(mol K)
Rotational constants (GHz): 0.366, 0.127, 0.102